# Enthalpies of isomers of C13H22F2O3, calculated (isolated molecules, 298.15 K, ±0.3 kcal/mol)

{"isomer": "OC[C@@H]1CCC[C@]2(OCC(F)F)CCOCC[C@H]12", "delta_h_relative_to_the_lowest_isomer_listed_kcal_per_mol": 4.0}
{"isomer": "OC[C@@H]1CCC[C@@]2(OCC(F)F)CCOCC[C@@H]12", "delta_h_relative_to_the_lowest_isomer_listed_kcal_per_mol": 3.1}
{"isomer": "OC[C@@H]1CCC[C@@]2(OCC(F)F)CCOCC[C@H]12", "delta_h_relative_to_the_lowest_isomer_listed_kcal_per_mol": 0.7}
{"isomer": "OC[C@@H]1CCC[C@]2(OCC(F)F)CCOCC[C@@H]12", "delta_h_relative_to_the_lowest_isomer_listed_kcal_per_mol": 0.0}